# Reaction energies, computed (isolated molecules, 298.15 K, ±0.8 kcal/mol)

| reaction | type | ΔH (kcal/mol) | Gibbs energy of reaction (kcal/mol) | log10 K |
| --- | --- | --- | --- | --- |
| C=CCC(O)(OC)c1cccc(C(N)=O)c1 → C=CCC(=O)c1cccc(C(N)=O)c1 + methanol (CO) | reverse of the addition of methanol to the carbonyl group | 9.1 | -4.5 | 3.3 |
| C=CC(Cl)C(=O)c1cccc(C(N)=O)c1 + hydrogen chloride (Cl) → C=CCC(=O)c1cccc(C(N)=O)c1 + chlorine (ClCl) | reverse of the chlorination of a saturated carbon | 26.7 | 25.7 | -18.8 |
| C=CCC=O + Cc1cccc(C(N)=O)c1 → C=CCC(=O)c1cccc(C(N)=O)c1 + methane (C) | reverse of the exchange of groups with methane | -10.5 | -6.9 | 5.1 |
| C=CCC(O)(C#N)c1cccc(C(N)=O)c1 → C=CCC(=O)c1cccc(C(N)=O)c1 + hydrogen cyanide (C#N) | reverse of the addition of hydrogen cyanide to the carbonyl group | 9.9 | -1.9 | 1.4 |
| C#Cc1cccc(C=CC)c1 + dimethyl ether (COC) → C#Cc1cccc(C=CCOC)c1 + methane (C) | reverse of the exchange of groups with methane | -4.2 | -2.3 | 1.7 |
| C#Cc1cccc(C(Cl)CCOC)c1 → C#Cc1cccc(C=CCOC)c1 + hydrogen chloride (Cl) | reverse of the addition of hydrogen chloride to the C=C bond | 13.8 | 2.7 | -2.0 |
| C#Cc1cc(C=CCOC)ccc1Cl + hydrogen chloride (Cl) → C#Cc1cccc(C=CCOC)c1 + chlorine (ClCl) | reverse of the chlorination of the aromatic ring | 28.4 | 27.8 | -20.4 |
| C#Cc1cccc(C=CC(Cl)OC)c1 + hydrogen chloride (Cl) → C#Cc1cccc(C=CCOC)c1 + chlorine (ClCl) | reverse of the chlorination of a saturated carbon | 33.9 | 33.0 | -24.2 |
| O=C(O)CC(=O)C[SiH3] + hydrogen ([H][H]) → O=C(C[SiH3])CC(O)O | reverse of the loss of hydrogen from the alcohol | -5.9 | 3.4 | -2.5 |
| O=C(C=CO)C[SiH3] + water (O) → O=C(C[SiH3])CC(O)O | reverse of the loss of water | -6.6 | 4.9 | -3.6 |
| O=C(CC(O)O)C([SiH3])Cl + hydrogen chloride (Cl) → O=C(C[SiH3])CC(O)O + chlorine (ClCl) | reverse of the chlorination of a saturated carbon | 24.4 | 23.8 | -17.5 |
| COC(O)(C[SiH3])CC(O)O → O=C(C[SiH3])CC(O)O + methanol (CO) | reverse of the addition of methanol to the carbonyl group | 8.7 | -4.7 | 3.4 |